Bond strengths (calculated, gas phase, 298.15 K, machine-learned potential, ±0.5 kcal/mol)

**N#CC(O)CN**

bond	radicals formed	bond dissociation enthalpy (kcal/mol)
C-C	[C]#N + NC[CH]O	113.4
O-H	N#CC([O])CN + [H]	108.9
N-H	N#CC(O)C[NH] + [H]	102.2
C-H	N#CC(O)[CH]N + [H]	93.8
C-N	[CH2]C(O)C#N + [NH2]	90.8
C-O	N#C[CH]CN + [OH]	87.8
C-H	N#C[C](O)CN + [H]	86.3
C-C	N#C[CH]O + [CH2]N	74.5

**C#CCC(CN)c1ccc(C(F)(F)F)cc1**

bond	radicals formed	bond dissociation enthalpy (kcal/mol)
C-H	[C]#CCC(CN)c1ccc(C(F)(F)F)cc1 + [H]	133.4
C-C	[C]#C + [CH2]C(CN)c1ccc(C(F)(F)F)cc1	124.9
C-F	C#CCC(CN)c1ccc([C](F)F)cc1 + [F]	119.6
C-H	C#CCC(CN)c1c[c]c(C(F)(F)F)cc1 + [H]	114.1
C-H	C#CCC(CN)c1[c]cc(C(F)(F)F)cc1 + [H]	112.6
C-C	C#CCC(CN)c1cc[c]cc1 + F[C](F)F	110.8
C-C	C#CC[CH]CN + FC(F)(F)c1cc[c]cc1	103.6
N-H	C#CCC(C[NH])c1ccc(C(F)(F)F)cc1 + [H]	99.9
C-H	C#CCC([CH]N)c1ccc(C(F)(F)F)cc1 + [H]	91.4
C-H	C#CC[C](CN)c1ccc(C(F)(F)F)cc1 + [H]	89.1
C-H	C#C[CH]C(CN)c1ccc(C(F)(F)F)cc1 + [H]	88.9
C-N	C#CCC([CH2])c1ccc(C(F)(F)F)cc1 + [NH2]	86.5
C-C	C#CC[CH]c1ccc(C(F)(F)F)cc1 + [CH2]N	71.4
C-C	C#C[CH2] + NC[CH]c1ccc(C(F)(F)F)cc1	67.2